Reaction enthalpies from bond strengths (calculated, isolated molecules, 298.15 K, bond dissociation enthalpies in kcal/mol, ±0.5 kcal/mol):

COC(=O)C1CCCN1 + water (O) -> COC(=O)O + pyrrolidine (C1CCNC1); broken C-C in COC(=O)C1CCCN1 85.8, O-H in water (O) 118.6; formed C-O in COC(=O)O 111.9, C-H in pyrrolidine (C1CCNC1) 90.5; ΔH 204.4 - 202.4 = 2.0 kcal/mol

NCc1ccc(O)s1 + hydrogen chloride (Cl) -> NCc1ccc(Cl)s1 + water (O); broken C-O in NCc1ccc(O)s1 110.2, Cl-H in hydrogen chloride (Cl) 103.0; formed C-Cl in NCc1ccc(Cl)s1 97.5, O-H in water (O) 118.6; ΔH 213.2 - 216.1 = -2.9 kcal/mol

COC1C=COC1 + water (O) -> COC1C=C(O)OC1 + hydrogen ([H][H]); broken C-H in COC1C=COC1 115.4, O-H in water (O) 118.6; formed C-O in COC1C=C(O)OC1 119.2, H-H in hydrogen ([H][H]) 104.1; ΔH 234.0 - 223.3 = 10.7 kcal/mol